# Bond lengths and angles (computed, isolated molecules, atoms numbered as in the SMILES, hydrogens last)

## c1cc2c(c(OC[C@H]3SC[C@@H]4CCC[C@@H]43)c1)CCCC2

bond: length (Å)
C1:C2: 1.382
C2:C3: 1.400
C3:C4: 1.393
C4:C5: 1.406
C5-O6: 1.365
O6-C7: 1.419
C7-C8: 1.516
C8-S9: 1.828
S9-C10: 1.819
C10-C11: 1.529
C11-C12: 1.535
C12-C13: 1.552
C13-C14: 1.537
C14-C15: 1.528
C5:C16: 1.388
C4-C17: 1.509
C17-C18: 1.523
C18-C19: 1.521
C19-C20: 1.522
C16:C1: 1.395
C20-C3: 1.510
C15-C8: 1.522
C15-C11: 1.533

angle: value (degrees)
C2-C1-C16: 120.4
C1-C2-C3: 120.6
C2-C3-C4: 119.8
C2-C3-C20: 119.2
C4-C3-C20: 121.0
C3-C4-C5: 118.7
C3-C4-C17: 122.5
C5-C4-C17: 118.7
C4-C5-O6: 114.9
C4-C5-C16: 121.5
O6-C5-C16: 123.6
C5-O6-C7: 117.6
O6-C7-C8: 107.0
C7-C8-S9: 108.9

## O=[N+]([O-])c1ccc([C@H](CCl)c2ccccc2)cc1

bond: length (Å)
O1=N2: 1.222
N2-O3: 1.222
N2-C4: 1.467
C4:C5: 1.387
C5:C6: 1.385
C6:C7: 1.397
C7-C8: 1.513
C8-C9: 1.522
C9-Cl10: 1.785
C8-C11: 1.519
C11:C12: 1.394
C12:C13: 1.391
C13:C14: 1.390
C14:C15: 1.391
C15:C16: 1.390
C7:C17: 1.394
C17:C18: 1.390
C18:C4: 1.384
C16:C11: 1.395

angle: value (degrees)
O1-N2-O3: 124.8
O1-N2-C4: 117.6
O3-N2-C4: 117.6
N2-C4-C5: 118.9
N2-C4-C18: 118.9
C5-C4-C18: 122.1
C4-C5-C6: 118.3
C5-C6-C7: 121.3
C6-C7-C8: 118.0
C6-C7-C17: 118.8
C8-C7-C17: 123.1
C7-C8-C9: 114.9
C7-C8-C11: 111.6
C9-C8-C11: 107.7

## O/C(=C/Br)CC1CCC1

bond: length (Å)
O1-C2: 1.369
C2=C3: 1.336
C3-Br4: 1.881
C2-C5: 1.490
C5-C6: 1.520
C6-C7: 1.544
C7-C8: 1.545
C8-C9: 1.545
C9-C6: 1.546

angle: value (degrees)
O1-C2-C3: 121.1
O1-C2-C5: 111.4
C3-C2-C5: 127.5
C2-C3-Br4: 123.7
C2-C5-C6: 111.5
C5-C6-C7: 118.3
C5-C6-C9: 118.6
C7-C6-C9: 88.2
C6-C7-C8: 88.1
C7-C8-C9: 88.2
C8-C9-C6: 88.1

## O/C(=C\Br)CC1CCC1

bond: length (Å)
O1-C2: 1.353
C2=C3: 1.335
C3-Br4: 1.887
C2-C5: 1.493
C5-C6: 1.519
C6-C7: 1.545
C7-C8: 1.545
C8-C9: 1.545
C9-C6: 1.545

angle: value (degrees)
O1-C2-C3: 124.2
O1-C2-C5: 112.8
C3-C2-C5: 123.0
C2-C3-Br4: 120.8
C2-C5-C6: 111.7
C5-C6-C7: 118.4
C5-C6-C9: 118.4
C7-C6-C9: 88.2
C6-C7-C8: 88.2
C7-C8-C9: 88.2
C8-C9-C6: 88.2